## Calculated conformers (gas phase, atoms numbered as in the SMILES, hydrogens last, from a machine-learned potential, ±0.1 kcal/mol)

### N#CNS(=O)(=O)c1cnn(/C=C(/CNN)C2CCCCC2)c1

conformer	shape	energy above the lowest (kcal/mol)
1	C2-N3-S4-O5 -59°; N3-S4-C7-C8 88°; N9-N10-C11-C12 -138°; C11-C12-C13-N14 -77°; C12-C13-N14-N15 -173°; C12 on C16 equatorial	0.00
2	C2-N3-S4-O5 176°; N3-S4-C7-C8 -82°; N9-N10-C11-C12 -106°; C11-C12-C13-N14 -106°; C12-C13-N14-N15 57°; C12 on C16 equatorial	2.18
3	C2-N3-S4-O5 -171°; N3-S4-C7-C8 -85°; N9-N10-C11-C12 77°; C11-C12-C13-N14 -5°; C12-C13-N14-N15 -72°; C12 on C16 equatorial	2.65
4	C2-N3-S4-O5 173°; N3-S4-C7-C8 93°; N9-N10-C11-C12 157°; C11-C12-C13-N14 -104°; C12-C13-N14-N15 177°; C12 on C16 axial	4.14
5	C2-N3-S4-O5 -172°; N3-S4-C7-C8 -92°; N9-N10-C11-C12 -67°; C11-C12-C13-N14 -123°; C12-C13-N14-N15 73°	6.36

### N#CNS(=O)(=O)c1cnn(/C=C(\CNN)C2CCCCC2)c1

conformer	shape	energy above the lowest (kcal/mol)
1	C2-N3-S4-O5 -54°; N3-S4-C7-C8 89°; N9-N10-C11-C12 -135°; C11-C12-C13-N14 46°; C12-C13-N14-N15 75°; C12 on C16 equatorial	0.00
2	C2-N3-S4-O5 175°; N3-S4-C7-C8 -80°; N9-N10-C11-C12 42°; C11-C12-C13-N14 -94°; C12-C13-N14-N15 -175°; C12 on C16 equatorial	0.51
3	C2-N3-S4-O5 175°; N3-S4-C7-C8 -84°; N9-N10-C11-C12 23°; C11-C12-C13-N14 -86°; C12-C13-N14-N15 178°; C12 on C16 equatorial	0.96
4	C2-N3-S4-O5 177°; N3-S4-C7-C8 -82°; N9-N10-C11-C12 -140°; C11-C12-C13-N14 -114°; C12-C13-N14-N15 56°; C12 on C16 equatorial	1.07
5	C2-N3-S4-O5 57°; N3-S4-C7-C8 -93°; N9-N10-C11-C12 -151°; C11-C12-C13-N14 -94°; C12-C13-N14-N15 169°; C12 on C16 equatorial	1.99

### N#CNc1c(S(=O)(=O)[C@](N)(OCC/C=N/O)C(N)=O)nsc1Cl

conformer	shape	energy above the lowest (kcal/mol)
1	C2-N3-C4-C5 127°; C4-C5-S6-O7 19°; C5-S6-C9-N10 156°; S6-C9-N10-H25 147°; S6-C9-O11-C12 -176°; hydrogen bond N3-H···O7 1.94 Å; hydrogen bond N18-H···N20 2.06 Å	0.00
2	C2-N3-C4-C5 -176°; C4-C5-S6-O7 15°; C5-S6-C9-N10 -152°; S6-C9-N10-H25 34°; S6-C9-O11-C12 -81°; hydrogen bond N3-H···O7 1.95 Å; hydrogen bond N10-H···O8 2.16 Å	3.47
3	C2-N3-C4-C5 -141°; C4-C5-S6-O7 -146°; C5-S6-C9-N10 174°; S6-C9-N10-H25 54°; S6-C9-O11-C12 -165°; hydrogen bond N3-H···O8 1.95 Å	3.83
4	C2-N3-C4-C5 153°; C4-C5-S6-O7 -147°; C5-S6-C9-N10 75°; S6-C9-N10-H25 47°; S6-C9-O11-C12 -165°; hydrogen bond N3-H···O8 1.91 Å	6.41
5	C2-N3-C4-C5 163°; C4-C5-S6-O7 -18°; C5-S6-C9-N10 73°; S6-C9-N10-H25 45°; S6-C9-O11-C12 -165°; hydrogen bond N3-H···O7 1.92 Å	6.72

### N#CNc1c(S(=O)(=O)[C@](N)(OCC/C=N\O)C(N)=O)nsc1Cl

conformer	shape	energy above the lowest (kcal/mol)
1	C2-N3-C4-C5 -139°; C4-C5-S6-O7 -14°; C5-S6-C9-N10 64°; S6-C9-N10-H25 -33°; S6-C9-O11-C12 175°; hydrogen bond N3-H···O7 1.94 Å; hydrogen bond N10-H···O19 2.13 Å; hydrogen bond O16-H···N1 2.16 Å	0.00
2	C2-N3-C4-C5 -136°; C4-C5-S6-O7 -20°; C5-S6-C9-N10 -59°; S6-C9-N10-H25 144°; S6-C9-O11-C12 -176°; hydrogen bond N3-H···O7 1.96 Å; hydrogen bond N18-H···O8 2.13 Å	5.21
3	C2-N3-C4-C5 136°; C4-C5-S6-O7 20°; C5-S6-C9-N10 57°; S6-C9-N10-H25 88°; S6-C9-O11-C12 174°; hydrogen bond N3-H···O7 1.95 Å	5.95
4	C2-N3-C4-C5 -132°; C4-C5-S6-O7 -25°; C5-S6-C9-N10 69°; S6-C9-N10-H25 -76°; S6-C9-O11-C12 -173°; hydrogen bond N3-H···O7 1.96 Å	6.46
5	C2-N3-C4-C5 -141°; C4-C5-S6-O7 -17°; C5-S6-C9-N10 176°; S6-C9-N10-H25 -73°; S6-C9-O11-C12 -84°; hydrogen bond N3-H···O7 1.96 Å	7.61

### N#CNc1cc(OC(=O)c2ccccc2)ccc1B(O)O

conformer	shape	energy above the lowest (kcal/mol)
1	C2-N3-C4-C5 -1°; C5-C6-O7-C8 -128°; C6-O7-C8-O9 1°; O7-C8-C10-C11 180°; C17-C18-B19-O20 -1°; hydrogen bond N3-H···O21 1.91 Å	0.00
2	C2-N3-C4-C5 0°; C5-C6-O7-C8 -66°; C6-O7-C8-O9 -2°; O7-C8-C10-C11 0°; C17-C18-B19-O20 1°; hydrogen bond N3-H···O21 1.91 Å	0.28
3	C2-N3-C4-C5 4°; C5-C6-O7-C8 -129°; C6-O7-C8-O9 2°; O7-C8-C10-C11 180°; C17-C18-B19-O20 142°	4.32
4	C2-N3-C4-C5 -140°; C5-C6-O7-C8 -130°; C6-O7-C8-O9 2°; O7-C8-C10-C11 -179°; C17-C18-B19-O20 36°	7.21

### N#CNc1cc(SC(C#N)C#N)nnc1C#N

conformer	shape	energy above the lowest (kcal/mol)
1	C2-N3-C4-C5 0°; C5-C6-S7-C8 -171°; C6-S7-C8-C9 72°	0.00
2	C2-N3-C4-C5 0°; C5-C6-S7-C8 -176°; C6-S7-C8-C9 -66°	0.93